Bond strengths (calculated, gas phase, 298.15 K, some bonds left out, machine-learned potential, ±0.4 kcal/mol)

**CS(=O)(=O)CCN=O**

{"bond": "C-S", "radicals_formed": "methyl radical, [CH3] + O=NCC[S](=O)=O", "bond_dissociation_enthalpy_kcal_per_mol": 72.2}
{"bond": "C-S", "radicals_formed": "C[S](=O)=O + [CH2]CN=O", "bond_dissociation_enthalpy_kcal_per_mol": 70.0}
{"bond": "C-C", "radicals_formed": "[CH2]S(C)(=O)=O + [CH2]N=O", "bond_dissociation_enthalpy_kcal_per_mol": 62.5}
{"bond": "C-N", "radicals_formed": "[CH2]CS(C)(=O)=O + [N]=O", "bond_dissociation_enthalpy_kcal_per_mol": 38.3}
{"bond": "C-H", "radicals_formed": "[CH2]S(=O)(=O)CCN=O + hydrogen atom, [H]", "bond_dissociation_enthalpy_kcal_per_mol": 104.8}
{"bond": "C-H", "radicals_formed": "CS(=O)(=O)C[CH]N=O + hydrogen atom, [H]", "bond_dissociation_enthalpy_kcal_per_mol": 71.5}

**CSC(C)N=O**

{"bond": "C-S", "radicals_formed": "methyl radical, [CH3] + CC([S])N=O", "bond_dissociation_enthalpy_kcal_per_mol": 76.0}
{"bond": "C-S", "radicals_formed": "C[S] + C[CH]N=O", "bond_dissociation_enthalpy_kcal_per_mol": 43.6}
{"bond": "C-C", "radicals_formed": "CS[CH]N=O + methyl radical, [CH3]", "bond_dissociation_enthalpy_kcal_per_mol": 60.9}
{"bond": "C-N", "radicals_formed": "C[CH]SC + [N]=O", "bond_dissociation_enthalpy_kcal_per_mol": 35.0}
{"bond": "C-H", "radicals_formed": "[CH2]SC(C)N=O + hydrogen atom, [H]", "bond_dissociation_enthalpy_kcal_per_mol": 94.8}
{"bond": "C-H", "radicals_formed": "CS[C](C)N=O + hydrogen atom, [H]", "bond_dissociation_enthalpy_kcal_per_mol": 68.7}
{"bond": "C-H", "radicals_formed": "[CH2]C(N=O)SC + hydrogen atom, [H]", "bond_dissociation_enthalpy_kcal_per_mol": 101.7}

**CSCCN=O**

{"bond": "C-S", "radicals_formed": "methyl radical, [CH3] + O=NCC[S]", "bond_dissociation_enthalpy_kcal_per_mol": 73.4}
{"bond": "C-S", "radicals_formed": "C[S] + [CH2]CN=O", "bond_dissociation_enthalpy_kcal_per_mol": 70.9}
{"bond": "C-C", "radicals_formed": "[CH2]SC + [CH2]N=O", "bond_dissociation_enthalpy_kcal_per_mol": 51.7}
{"bond": "C-N", "radicals_formed": "[CH2]CSC + [N]=O", "bond_dissociation_enthalpy_kcal_per_mol": 38.4}
{"bond": "C-H", "radicals_formed": "[CH2]SCCN=O + hydrogen atom, [H]", "bond_dissociation_enthalpy_kcal_per_mol": 93.4}
{"bond": "C-H", "radicals_formed": "CS[CH]CN=O + hydrogen atom, [H]", "bond_dissociation_enthalpy_kcal_per_mol": 88.8}
{"bond": "C-H", "radicals_formed": "CSC[CH]N=O + hydrogen atom, [H]", "bond_dissociation_enthalpy_kcal_per_mol": 67.5}

**C[Si](C)(C)CCN=O**

{"bond": "C-Si", "radicals_formed": "methyl radical, [CH3] + C[Si](C)CCN=O", "bond_dissociation_enthalpy_kcal_per_mol": 93.1}
{"bond": "C-Si", "radicals_formed": "C[Si](C)C + [CH2]CN=O", "bond_dissociation_enthalpy_kcal_per_mol": 90.0}
{"bond": "C-C", "radicals_formed": "[CH2][Si](C)(C)C + [CH2]N=O", "bond_dissociation_enthalpy_kcal_per_mol": 58.5}
{"bond": "C-N", "radicals_formed": "[CH2]C[Si](C)(C)C + [N]=O", "bond_dissociation_enthalpy_kcal_per_mol": 38.7}
{"bond": "C-H", "radicals_formed": "[CH2][Si](C)(C)CCN=O + hydrogen atom, [H]", "bond_dissociation_enthalpy_kcal_per_mol": 101.7}
{"bond": "C-H", "radicals_formed": "C[Si](C)(C)[CH]CN=O + hydrogen atom, [H]", "bond_dissociation_enthalpy_kcal_per_mol": 97.3}
{"bond": "C-H", "radicals_formed": "C[Si](C)(C)C[CH]N=O + hydrogen atom, [H]", "bond_dissociation_enthalpy_kcal_per_mol": 67.2}